Geometry and vibrations of Cc1ccc2noc([C@@H](C)[C@@H]3CC[C@](O)(OC(F)(F)F)N3)c2n1, C14H16F3N3O3, computed (isolated molecules, Å, at the energy minimum)

Frequencies (harmonic, cm-1): 22, 39, 44, 56, 72, 95, 111, 134, 142, 158, 171, 190, 220, 227, 262, 289, 311, 324, 341, 354, 371, 403, 446, 456, 466, 472, 484, 499, 509, 551, 572, 603, 610, 634, 672, 676, 684, 700, 753, 758, 789, 794, 813, 824, 831, 871, 883, 919, 932, 944, 969, 995, 996, 1018, 1021, 1042, 1058, 1058, 1075, 1104, 1126, 1134, 1158, 1160, 1172, 1212, 1222, 1230, 1246, 1257, 1284, 1296, 1309, 1328, 1337, 1345, 1353, 1367, 1389, 1411, 1414, 1422, 1428, 1469, 1482, 1485, 1490, 1493, 1500, 1503, 1507, 1525, 1567, 1625, 1675, 3040, 3041, 3047, 3056, 3075, 3085, 3107, 3124, 3125, 3135, 3156, 3157, 3189, 3217, 3506, 3800
Zero-point energy: 189.6 kcal/mol
Entropy at 298.15 K (vibrations below 60 cm^-1 counted as 60): 609.0 J/(mol K)
Rotational constants (GHz): 0.334, 0.281, 0.207

39
C14H16F3N3O3
F -3.1573 0.3107 1.8801
C 1.4394 0.6178 0.2735
H 2.6842 -2.5073 2.9553
H 1.7173 -3.0089 1.5529
C -1.9588 -0.3536 -0.4847
O 1.1409 2.5209 -0.7884
O -1.5231 -0.7892 0.8262
O -3.2061 -0.8734 -0.7879
C 1.7080 -0.9120 1.9118
H -0.7459 -0.2191 -3.3729
C 0.8676 0.6334 -2.2908
H 1.8240 2.2613 3.2684
C 1.7441 1.4619 2.5471
C 1.8202 -0.5048 -2.6570
H -2.4892 1.1797 -2.7411
N 1.5309 -0.7001 0.6361
N -0.9431 -0.8530 -1.3759
F -1.6949 -0.8374 2.9722
H 0.9837 1.4429 -3.0150
C -2.3971 -0.7836 1.8414
H -1.2718 1.6073 0.0216
H -2.9901 1.5533 -0.4108
C -0.6056 0.1826 -2.3675
C -2.0070 1.1569 -0.6437
H 1.9796 -0.1337 3.9227
H -3.0570 -1.7760 -1.0881
H -1.1882 2.2967 -2.3254
H 2.8493 -0.1505 -2.6788
N 1.3530 2.8772 0.5476
H 0.9280 -2.5253 3.0647
C 1.8271 0.1511 2.8907
H 1.7651 -1.3166 -1.9344
C 1.1863 1.1896 -0.9482
H 1.5667 -0.8957 -3.6415
C 1.5253 1.7218 1.1629
H -0.1437 -1.1806 -0.8450
C -1.6137 1.3186 -2.1092
F -3.2145 -1.8366 1.8353
C 1.7664 -2.3265 2.3958